## Computed reaction enthalpies from bond strengths (gas phase, 298.15 K, bond dissociation enthalpies in kJ/mol, machine-learned potential, ±3 kJ/mol)

CC(=O)Oc1cc(Cl)nc(C(N)=O)n1 + Cl -> CCl + NC(=O)c1nc(Cl)cc(OC=O)n1; broken C-C in CC(=O)Oc1cc(Cl)nc(C(N)=O)n1 391.2, Cl-H in Cl 431.1; formed C-Cl in CCl 349.7, C-H in NC(=O)c1nc(Cl)cc(OC=O)n1 413.7; ΔH 822.3 - 763.4 = 58.9 kJ/mol